Conformers (computed, gas phase, atoms numbered as in the SMILES, hydrogens last, from a machine-learned potential, ±0.1 kcal/mol)

**O=S(=O)(c1ncco1)[C@H]1CC[C@@H](COc2cncnc2)CC1**

| conformer | shape | relative energy (kcal/mol) |
| --- | --- | --- |
| 1 | O1-S2-C4-N5 -146°; O1-S2-C9-C10 -82°; C11-C12-C13-O14 -63°; C12-C13-O14-C15 -179°; C13-O14-C15-C16 178°; S2 on C9 axial; C13 on C12 equatorial | 0.00 |
| 2 | O1-S2-C4-N5 -139°; O1-S2-C9-C10 -77°; C11-C12-C13-O14 -62°; C12-C13-O14-C15 -178°; C13-O14-C15-C16 178°; S2 on C9 equatorial; C13 on C12 axial | 0.35 |
| 3 | O1-S2-C4-N5 -85°; O1-S2-C9-C10 179°; C11-C12-C13-O14 63°; C12-C13-O14-C15 -179°; C13-O14-C15-C16 -2°; S2 on C9 equatorial; C13 on C12 axial | 1.12 |
| 4 | O1-S2-C4-N5 -149°; O1-S2-C9-C10 -76°; C11-C12-C13-O14 -177°; C12-C13-O14-C15 77°; C13-O14-C15-C16 -176°; S2 on C9 equatorial; C13 on C12 axial | 1.25 |

**O=S(=O)(c1ncco1)C1CCCCC1**

| conformer | shape | relative energy (kcal/mol) |
| --- | --- | --- |
| 1 | O1-S2-C4-N5 90°; O1-S2-C9-C10 57°; S2 on C9 equatorial | 0.00 |
| 2 | O1-S2-C4-N5 173°; O1-S2-C9-C10 58°; S2 on C9 equatorial | 0.57 |
| 3 | O1-S2-C4-N5 146°; O1-S2-C9-C10 173°; S2 on C9 equatorial | 0.91 |
| 4 | O1-S2-C4-N5 -115°; O1-S2-C9-C10 48°; S2 on C9 equatorial | 1.05 |
| 5 | O1-S2-C4-N5 -141°; O1-S2-C9-C10 -84°; S2 on C9 axial | 1.62 |

**O=S(=O)(c1ncco1)C1CCCOCCC1**

| conformer | shape | relative energy (kcal/mol) |
| --- | --- | --- |
| 1 | O1-S2-C4-N5 -84°; O1-S2-C9-C10 -58° | 0.00 |
| 2 | O1-S2-C4-N5 174°; O1-S2-C9-C10 -174° | 0.71 |
| 3 | O1-S2-C4-N5 -164°; O1-S2-C9-C10 -52° | 1.25 |
| 4 | O1-S2-C4-N5 77°; O1-S2-C9-C10 62° | 1.88 |
| 5 | O1-S2-C4-N5 -90°; O1-S2-C9-C10 -179° | 1.99 |

**O=S(=O)(c1ncco1)c1c[nH]cc1Cl**

| conformer | shape | relative energy (kcal/mol) |
| --- | --- | --- |
| 1 | O1-S2-C4-N5 151°; O1-S2-C9-C10 134° | 0.00 |
| 2 | O1-S2-C4-N5 -171°; O1-S2-C9-C10 -134° | 0.15 |
| 3 | O1-S2-C4-N5 7°; O1-S2-C9-C10 136° | 0.63 |

**O=S(=O)(c1ncn[nH]1)c1cccc(/N=C/C2CCNCC2)c1NO**

| conformer | shape | relative energy (kcal/mol) |
| --- | --- | --- |
| 1 | O1-S2-C4-N5 135°; O1-S2-C9-C10 -139°; C12-C13-N14-C15 46°; N14-C15-C16-C17 -2°; C13-C22-N23-O24 96°; C15 on C16 equatorial; hydrogen bond N23-H···N14 2.20 Å; hydrogen bond O24-H···O1 1.90 Å | 0.00 |
| 2 | O1-S2-C4-N5 136°; O1-S2-C9-C10 -139°; C12-C13-N14-C15 47°; N14-C15-C16-C17 -116°; C13-C22-N23-O24 95°; C15 on C16 equatorial; hydrogen bond N23-H···N14 2.21 Å; hydrogen bond O24-H···O1 1.91 Å | 0.91 |
| 3 | O1-S2-C4-N5 -163°; O1-S2-C9-C10 -146°; C12-C13-N14-C15 44°; N14-C15-C16-C17 -3°; C13-C22-N23-O24 -142°; C15 on C16 equatorial; hydrogen bond N23-H···N14 2.13 Å; hydrogen bond O24-H···O1 2.05 Å | 1.53 |
| 4 | O1-S2-C4-N5 129°; O1-S2-C9-C10 -155°; C12-C13-N14-C15 -41°; N14-C15-C16-C17 120°; C13-C22-N23-O24 -132°; C15 on C16 equatorial; hydrogen bond N8-H···O24 1.96 Å; hydrogen bond N23-H···N14 2.13 Å; hydrogen bond O24-H···O1 1.92 Å | 2.32 |
| 5 | O1-S2-C4-N5 33°; O1-S2-C9-C10 110°; C12-C13-N14-C15 -44°; N14-C15-C16-C17 134°; C13-C22-N23-O24 -130°; C15 on C16 axial; hydrogen bond N23-H···N14 2.15 Å; hydrogen bond O24-H···N5 1.90 Å | 4.73 |

**O=S(=O)(c1ncn[nH]1)c1cccc(/N=C\C2CCNCC2)c1NO**

| conformer | shape | relative energy (kcal/mol) |
| --- | --- | --- |
| 1 | O1-S2-C4-N5 137°; O1-S2-C9-C10 -138°; C12-C13-N14-C15 84°; N14-C15-C16-C17 122°; C13-C22-N23-O24 93°; C15 on C16 equatorial; hydrogen bond N23-H···N14 2.28 Å; hydrogen bond O24-H···O1 1.91 Å | 0.00 |
| 2 | O1-S2-C4-N5 173°; O1-S2-C9-C10 -138°; C12-C13-N14-C15 85°; N14-C15-C16-C17 122°; C13-C22-N23-O24 92°; C15 on C16 equatorial; hydrogen bond O24-H···O1 1.95 Å | 0.54 |
| 3 | O1-S2-C4-N5 38°; O1-S2-C9-C10 115°; C12-C13-N14-C15 84°; N14-C15-C16-C17 -138°; C13-C22-N23-O24 -145°; C15 on C16 equatorial; hydrogen bond O24-H···N5 1.90 Å | 2.93 |
| 4 | O1-S2-C4-N5 70°; O1-S2-C9-C10 -13°; C12-C13-N14-C15 76°; N14-C15-C16-C17 -145°; C13-C22-N23-O24 -144°; C15 on C16 equatorial; hydrogen bond O24-H···O3 2.04 Å | 2.96 |
| 5 | O1-S2-C4-N5 -174°; O1-S2-C9-C10 -4°; C12-C13-N14-C15 86°; N14-C15-C16-C17 126°; C13-C22-N23-O24 68°; C15 on C16 equatorial; hydrogen bond O24-H···N5 1.90 Å | 4.38 |